**Reaction enthalpies from bond strengths (calculated, gas phase, 298.15 K, bond dissociation enthalpies in kcal/mol, machine-learned potential, ±0.4 kcal/mol)**

COCBr + OO (hydrogen peroxide) -> CO (methanol) + OOCBr
Broken: C-O in COCBr 84.4, O-O in OO (hydrogen peroxide) 50.1
Formed: C-O in CO (methanol) 91.8, O-O in OOCBr 43.9
ΔH = 134.5 - 135.7 = -1.2 kcal/mol